## Reaction enthalpies from bond strengths (computed, isolated molecules, 298.15 K, bond dissociation enthalpies in kJ/mol, ±2 kJ/mol)

COC(=O)CS(=O)(=O)NCS(C)(=O)=O + C -> CCS(=O)(=O)NCS(C)(=O)=O + COC=O
Broken: C-C in COC(=O)CS(=O)(=O)NCS(C)(=O)=O 395, C-H in C 438
Formed: C-C in CCS(=O)(=O)NCS(C)(=O)=O 391, C-H in COC=O 416
ΔH = 833 - 807 = 26 kJ/mol

COCNS(=O)(=O)CC(=O)O + Br -> O=C(O)Br + COCNS(C)(=O)=O
Broken: C-C in COCNS(=O)(=O)CC(=O)O 389, Br-H in Br 365
Formed: C-Br in O=C(O)Br 288, C-H in COCNS(C)(=O)=O 435
ΔH = 754 - 723 = 31 kJ/mol

COCNS(=O)(=O)CCN + CCl -> C + NCCS(=O)(=O)NCOCCl
Broken: H-C in COCNS(=O)(=O)CCN 406, C-Cl in CCl 350
Formed: H-C in C 438, C-Cl in NCCS(=O)(=O)NCOCCl 350
ΔH = 756 - 788 = -32 kJ/mol

COCNS(=O)(=O)CCO + C -> CCO + COCNS(C)(=O)=O
Broken: C-C in COCNS(=O)(=O)CCO 379, C-H in C 438
Formed: C-C in CCO 364, C-H in COCNS(C)(=O)=O 435
ΔH = 817 - 799 = 18 kJ/mol